**Calculated geometry and vibrations of ClC[C@H]1C[C@H]1/C=C\Br, C6H8BrCl (isolated molecules, Å, at the energy minimum)**

Harmonic vibrations (cm^-1): 18, 63, 126, 168, 207, 282, 351, 434, 520, 561, 662, 715, 748, 796, 857, 880, 929, 935, 1003, 1008, 1062, 1126, 1138, 1148, 1223, 1248, 1264, 1291, 1321, 1407, 1429, 1498, 1502, 1677, 3094, 3142, 3148, 3159, 3177, 3197, 3237, 3238
Zero-point energy: 78.6 kcal/mol
Entropy at 298.15 K (vibrations below 60 cm^-1 counted as 60): 402.1 J/(mol K)
Rotational constants (GHz): 2.044, 0.477, 0.420

16
ClC[C@H]1C[C@H]1/C=C\Br C6H8BrCl
H 0.277 0.577 2.518
H -1.267 0.185 1.633
C -0.761 1.705 -0.591
H -1.097 2.701 -0.318
C -0.110 -1.265 -0.377
C 0.421 -2.375 -0.884
C -0.212 0.413 1.571
H -1.152 -1.093 -0.623
H -0.129 -3.064 -1.503
C 0.253 1.191 0.377
C 0.568 -0.285 0.479
H 1.100 1.846 0.523
H -1.625 1.053 -0.667
Cl -0.073 1.839 -2.240
H 1.598 -0.516 0.705
Br 2.208 -2.909 -0.603